Reaction thermochemistry (computed, isolated molecules, 298.15 K, machine-learned potential, ±0.7 kcal/mol)

| reaction | type | reaction enthalpy (kcal/mol) |
| --- | --- | --- |
| NC(=O)c1c[nH]c(Cc2ccccc2)n1 + O[N+](=O)[O-] (nitric acid) ⇌ NC(=O)c1c[nH]c(Cc2ccc([N+](=O)[O-])cc2)n1 + O (water) | nitration of the aromatic ring with nitric acid | -29.5 |
| NC(=O)c1c[nH]c(Cc2ccccc2)n1 + O[N+](=O)[O-] (nitric acid) ⇌ NC(=O)c1c[nH]c(Cc2cccc([N+](=O)[O-])c2)n1 + O (water) | nitration of the aromatic ring with nitric acid | -29.6 |
| NC(=O)c1c[nH]c(Cc2ccccc2)n1 + ClCl (chlorine) ⇌ NC(=O)c1c[nH]c(C(Cl)c2ccccc2)n1 + Cl (hydrogen chloride) | chlorination of a saturated carbon | -26.7 |
| NC(=O)c1c[nH]c(Cc2ccccc2)n1 + C (methane) ⇌ Cc1ccccc1 (toluene) + Cc1nc(C(N)=O)c[nH]1 | exchange of groups with methane | 3.2 |
| COP(=O)(OC)OC[Si](C)(C)C + O (water) ⇌ CO (methanol) + COP(=O)(O)OC[Si](C)(C)C | hydrolysis of the phosphate | 2.9 |
| COP(=O)(OC)OC[Si](C)(C)C + O (water) ⇌ COP(=O)(O)OC + C[Si](C)(C)CO | hydrolysis of the phosphate | 4.0 |
| COP(=O)(OC)OC[Si](C)(C)C + ClCl (chlorine) ⇌ COP(=O)(OCCl)OC[Si](C)(C)C + Cl (hydrogen chloride) | chlorination of a saturated carbon | -29.1 |
| COP(=O)(OC)OC[Si](C)(C)C + ClCl (chlorine) ⇌ COP(=O)(OC)OC[Si](C)(C)CCl + Cl (hydrogen chloride) | chlorination of a saturated carbon | -25.6 |
| CP(C)C=CC(N)=O + Br (hydrogen bromide) ⇌ CP(C)C(Br)CC(N)=O | addition of hydrogen bromide to the C=C bond | -15.7 |
| CP(C)C=CC(N)=O + Br (hydrogen bromide) ⇌ CP(C)CC(Br)C(N)=O | addition of hydrogen bromide to the C=C bond | -14.6 |
| CP(C)C=CC(N)=O + Cl (hydrogen chloride) ⇌ CP(C)CC(Cl)C(N)=O | addition of hydrogen chloride to the C=C bond | -13.1 |
| CP(C)C=CC(N)=O + O (water) ⇌ CP(C)CC(O)C(N)=O | addition of water to the C=C bond | -12.0 |
| CC(=O)COC(=O)CC#N + O (water) ⇌ CC(=O)COC(=O)CC(N)=O | addition of water to the C≡N bond | -22.8 |
| CC(=O)COC(=O)CC#N + ClCl (chlorine) ⇌ CC(=O)COC(=O)C(Cl)C#N + Cl (hydrogen chloride) | chlorination of a saturated carbon | -19.3 |
| CC(=O)COC(=O)CC#N + C (methane) ⇌ CC=O (acetaldehyde) + CCOC(=O)CC#N | exchange of groups with methane | 6.9 |
| CC(=O)COC(=O)CC#N + O (water) ⇌ CC(O)(O)COC(=O)CC#N | hydration of the carbonyl group | -7.1 |
| CC(=O)CCC(O)C(N)O + CN (methylamine) ⇌ CN=C(C)CCC(O)C(N)O + O (water) | imine formation with methylamine | -2.0 |
| CC(=O)CCC(O)C(N)O + O (water) ⇌ CC(O)(O)CCC(O)C(N)O | hydration of the carbonyl group | -4.5 |
| CC(=O)CCC(O)C(N)O + [H][H] (hydrogen) ⇌ CC(O)CCC(O)C(N)O | hydrogenation of the C=O bond | -11.7 |
| CC(=O)CCC(O)C(N)O ⇌ CC(=O)CCC(O)C(N)=O + [H][H] (hydrogen) | loss of hydrogen from the alcohol | 0.6 |
| CN(CC1CC1)C(=O)CCF + ClCl (chlorine) ⇌ O=C(CCF)N(CCl)CC1CC1 + Cl (hydrogen chloride) | chlorination of a saturated carbon | -30.4 |
| CN(CC1CC1)C(=O)CCF + O (water) ⇌ CNCC1CC1 + O=C(O)CCF | hydrolysis of the C(=O)-N bond | 6.6 |
| CN(CC1CC1)C(=O)CCF + C (methane) ⇌ CCC(=O)N(C)CC1CC1 + CF (fluoromethane) | exchange of groups with methane | 5.9 |
| CN(CC1CC1)C(=O)CCF + [H][H] (hydrogen) ⇌ CCCCN(C)C(=O)CCF | opening of the three-membered ring with hydrogen | -36.0 |
| CC1CCC(S)C(N(C)C)C1 + ClCl (chlorine) ⇌ CC1CCC(S)(Cl)C(N(C)C)C1 + Cl (hydrogen chloride) | chlorination of a saturated carbon | -29.1 |
| CC1CCC(S)C(N(C)C)C1 + ClCl (chlorine) ⇌ CC1CCC(S)C(Cl)(N(C)C)C1 + Cl (hydrogen chloride) | chlorination of a saturated carbon | -35.2 |
| COc1ccc(C2CCC2CC(C)=O)cc1 + NO (hydroxylamine) ⇌ COc1ccc(C2CCC2CC(C)=NO)cc1 + O (water) | oxime formation | -11.7 |
| COc1ccc(C2CCC2CC(C)=O)cc1 + O (water) ⇌ COc1ccc(C2CCC2CC(C)(O)O)cc1 | hydration of the carbonyl group | -4.7 |
| COc1ccc(C2CCC2CC(C)=O)cc1 + ClCl (chlorine) ⇌ COc1ccc(C2CCC2CC(C)=O)cc1Cl + Cl (hydrogen chloride) | chlorination of the aromatic ring | -27.7 |
| COc1ccc(C2CCC2CC(C)=O)cc1 + C (methane) ⇌ CC(C)=O (acetone) + COc1ccc(C2CCC2C)cc1 | exchange of groups with methane | 3.6 |